# Geometry and vibrations of O=C1NC(=O)[C@H](c2cccs2)[C@@H]1c1cccs1, C12H9NO2S2, computed (gas phase, Å, at the energy minimum)

Frequencies (harmonic, cm-1): 29, 37, 47, 62, 101, 116, 139, 169, 238, 262, 281, 320, 416, 466, 506, 516, 543, 570, 583, 620, 632, 641, 656, 681, 707, 710, 741, 744, 762, 779, 838, 840, 861, 866, 882, 893, 916, 919, 944, 1013, 1064, 1064, 1097, 1100, 1150, 1175, 1184, 1220, 1230, 1275, 1282, 1315, 1339, 1366, 1376, 1394, 1401, 1479, 1483, 1578, 1585, 1808, 1848, 3027, 3108, 3211, 3219, 3227, 3234, 3257, 3257, 3622
Zero-point energy: 5.084 eV
Entropy at 298.15 K (vibrations below 60 cm^-1 counted as 60): 508.5 J/(mol K)
Rotational constants (GHz): 0.530, 0.400, 0.300

26
O=C1NC(=O)[C@H](c2cccs2)[C@@H]1c1cccs1
O -3.363 0.896 1.716
C -2.345 1.149 1.130
N -2.204 2.111 0.142
C -0.901 2.318 -0.287
O -0.579 3.042 -1.191
C -0.008 1.510 0.651
C 1.232 0.966 0.030
C 1.501 0.698 -1.282
C 2.776 0.097 -1.469
C 3.450 -0.081 -0.296
S 2.542 0.485 1.039
C -0.985 0.471 1.272
C -0.983 -0.850 0.564
C -0.374 -2.000 0.981
C -0.481 -3.056 0.036
C -1.168 -2.685 -1.083
S -1.690 -1.057 -0.993
H -2.985 2.628 -0.229
H 0.263 2.216 1.443
H 0.818 0.936 -2.083
H 3.175 -0.183 -2.432
H 4.430 -0.501 -0.146
H -0.778 0.296 2.326
H 0.139 -2.079 1.928
H -0.073 -4.044 0.182
H -1.409 -3.280 -1.947